## Computed dissociation curves (gas phase, molecules kept rigid in the shapes that they have in contact, zero with the same shapes far apart, from a machine-learned potential, ±0.4 kJ/mol)

### O=CCCCF and CS (methanethiol), C···S

{"distance_angstrom": 3.01, "energy_kj_per_mol": -8}
{"distance_angstrom": 3.21, "energy_kj_per_mol": -15}
{"distance_angstrom": 3.41, "energy_kj_per_mol": -17}
{"distance_angstrom": 3.61, "energy_kj_per_mol": -16}
{"distance_angstrom": 3.81, "energy_kj_per_mol": -14}
{"distance_angstrom": 4.11, "energy_kj_per_mol": -11}
{"distance_angstrom": 4.41, "energy_kj_per_mol": -8}
{"distance_angstrom": 4.91, "energy_kj_per_mol": -5}
{"distance_angstrom": 5.41, "energy_kj_per_mol": -3}
{"distance_angstrom": 6.41, "energy_kj_per_mol": -2}
{"distance_angstrom": 7.41, "energy_kj_per_mol": -1}
{"distance_angstrom": 9.41, "energy_kj_per_mol": 0}

### ClC1=CCC1 and COC=O (methyl formate), Cl···C

{"distance_angstrom": 3.33, "energy_kj_per_mol": -7}
{"distance_angstrom": 3.53, "energy_kj_per_mol": -16}
{"distance_angstrom": 3.73, "energy_kj_per_mol": -18}
{"distance_angstrom": 3.93, "energy_kj_per_mol": -16}
{"distance_angstrom": 4.13, "energy_kj_per_mol": -14}
{"distance_angstrom": 4.43, "energy_kj_per_mol": -11}
{"distance_angstrom": 4.73, "energy_kj_per_mol": -8}
{"distance_angstrom": 5.23, "energy_kj_per_mol": -5}
{"distance_angstrom": 5.73, "energy_kj_per_mol": -3}
{"distance_angstrom": 6.73, "energy_kj_per_mol": -1}
{"distance_angstrom": 7.73, "energy_kj_per_mol": -1}
{"distance_angstrom": 9.73, "energy_kj_per_mol": 0}

### CSCOCN and CCO (ethanol), N···H

{"distance_angstrom": 1.57, "energy_kj_per_mol": -9}
{"distance_angstrom": 1.77, "energy_kj_per_mol": -24}
{"distance_angstrom": 1.97, "energy_kj_per_mol": -28}
{"distance_angstrom": 2.17, "energy_kj_per_mol": -26}
{"distance_angstrom": 2.37, "energy_kj_per_mol": -22}
{"distance_angstrom": 2.67, "energy_kj_per_mol": -17}
{"distance_angstrom": 2.97, "energy_kj_per_mol": -12}
{"distance_angstrom": 3.47, "energy_kj_per_mol": -7}
{"distance_angstrom": 3.97, "energy_kj_per_mol": -4}
{"distance_angstrom": 4.97, "energy_kj_per_mol": -2}
{"distance_angstrom": 5.97, "energy_kj_per_mol": -1}
{"distance_angstrom": 7.97, "energy_kj_per_mol": 0}

### Fc1ccc[nH]1 and COC=O (methyl formate), H···O

{"distance_angstrom": 1.53, "energy_kj_per_mol": -10}
{"distance_angstrom": 1.73, "energy_kj_per_mol": -28}
{"distance_angstrom": 1.93, "energy_kj_per_mol": -32}
{"distance_angstrom": 2.13, "energy_kj_per_mol": -30}
{"distance_angstrom": 2.33, "energy_kj_per_mol": -26}
{"distance_angstrom": 2.63, "energy_kj_per_mol": -20}
{"distance_angstrom": 2.93, "energy_kj_per_mol": -15}
{"distance_angstrom": 3.43, "energy_kj_per_mol": -9}
{"distance_angstrom": 3.93, "energy_kj_per_mol": -6}
{"distance_angstrom": 4.93, "energy_kj_per_mol": -3}
{"distance_angstrom": 5.93, "energy_kj_per_mol": -1}
{"distance_angstrom": 7.93, "energy_kj_per_mol": -1}

### CSC[N+](=O)[O-] and Clc1ccccc1 (chlorobenzene), H···Cl

{"distance_angstrom": 2.48, "energy_kj_per_mol": -12}
{"distance_angstrom": 2.68, "energy_kj_per_mol": -19}
{"distance_angstrom": 2.88, "energy_kj_per_mol": -21}
{"distance_angstrom": 3.08, "energy_kj_per_mol": -20}
{"distance_angstrom": 3.28, "energy_kj_per_mol": -18}
{"distance_angstrom": 3.58, "energy_kj_per_mol": -14}
{"distance_angstrom": 3.88, "energy_kj_per_mol": -11}
{"distance_angstrom": 4.38, "energy_kj_per_mol": -7}
{"distance_angstrom": 4.88, "energy_kj_per_mol": -5}
{"distance_angstrom": 5.88, "energy_kj_per_mol": -2}
{"distance_angstrom": 6.88, "energy_kj_per_mol": -1}
{"distance_angstrom": 8.88, "energy_kj_per_mol": 0}

### Oc1ccccc1 (phenol) and N#Cc1ccccc1 (benzonitrile), H···N

{"distance_angstrom": 1.58, "energy_kj_per_mol": -13}
{"distance_angstrom": 1.78, "energy_kj_per_mol": -27}
{"distance_angstrom": 1.98, "energy_kj_per_mol": -30}
{"distance_angstrom": 2.18, "energy_kj_per_mol": -29}
{"distance_angstrom": 2.38, "energy_kj_per_mol": -25}
{"distance_angstrom": 2.68, "energy_kj_per_mol": -20}
{"distance_angstrom": 2.98, "energy_kj_per_mol": -15}
{"distance_angstrom": 3.48, "energy_kj_per_mol": -10}
{"distance_angstrom": 3.98, "energy_kj_per_mol": -7}
{"distance_angstrom": 4.98, "energy_kj_per_mol": -4}
{"distance_angstrom": 5.98, "energy_kj_per_mol": -2}
{"distance_angstrom": 7.98, "energy_kj_per_mol": -1}